# Enthalpies of isomers of C9H15ClO, calculated (gas phase, 298.15 K, from a machine-learned potential, ±0.2 kcal/mol)

isomer	relative enthalpy (kcal/mol)
CC(C)(C)/C=C/C(=O)CCCl	0.0
CC(C)(C)/C=C\C(=O)CCCl	5.7